Effects of one substituent, computed (gas phase, 298.15 K, ±0.02 eV)

Bond dissociation enthalpy:

substituent: molecule | product | bond dissociation enthalpy (eV)
- methyl: CC(=O)CC(C)CC=O | CC(=O)[CH]C(C)CC=O + [H] | 3.978
- dimethylphosphino: CC(=O)CC(CC=O)P(C)C | CC(=O)[CH]C(CC=O)P(C)C + [H] | 3.876
- 4-(trifluoromethyl)phenyl: CC(=O)CC(CC=O)c1ccc(C(F)(F)F)cc1 | CC(=O)[CH]C(CC=O)c1ccc(C(F)(F)F)cc1 + [H] | 4.004
- allyl: C=CCC(CC=O)CC(C)=O | C=CCC([CH]C(C)=O)CC=O + [H] | 3.979
- H: CC(=O)CCCC=O | CC(=O)[CH]CCC=O + [H] | 3.990
- formyl: CC(=O)CC(C=O)CC=O | CC(=O)[CH]C(C=O)CC=O + [H] | 4.021
- amino: CC(=O)CC(N)CC=O | CC(=O)[CH]C(N)CC=O + [H] | 4.018
- carboxymethyl: CC(=O)CC(CC=O)CC(=O)O | CC(=O)[CH]C(CC=O)CC(=O)O + [H] | 4.016

- methylsulfonyl: CCCCS(C)(=O)=O | [CH3] + [CH2]CCS(C)(=O)=O | 3.901
- acetyl: CCCCC(C)=O | [CH3] + [CH2]CCC(C)=O | 3.882
- phenyl: CCCCc1ccccc1 | [CH3] + [CH2]CCc1ccccc1 | 3.880
- ethyl: hexane (CCCCCC) | [CH3] + [CH2]CCCC | 3.873
- chloro: CCCCCl | [CH3] + [CH2]CCCl | 3.894
- methoxycarbonyl: CCCCC(=O)OC | [CH3] + [CH2]CCC(=O)OC | 3.898
- cyclopropyl: CCCCC1CC1 | [CH3] + [CH2]CCC1CC1 | 3.874
- methoxy: CCCCOC | [CH3] + [CH2]CCOC | 3.883
- benzyl: CCCCCc1ccccc1 | [CH3] + [CH2]CCCc1ccccc1 | 3.869
- hydroxymethyl: CCCCCO | [CH3] + [CH2]CCCO | 3.875
- acetamido: CCCCNC(C)=O | [CH3] + [CH2]CCNC(C)=O | 3.877
- trifluoromethyl: CCCCC(F)(F)F | [CH3] + [CH2]CCC(F)(F)F | 3.897

Oxidation of the sulfur atom with hydrogen peroxide with OO:

substituent: molecule | product | reaction enthalpy (eV)
- fluoro: N#CCSC(=O)CF | N#CCS(=O)C(=O)CF + O | -1.649
- trimethylsilyl: C[Si](C)(C)CC(=O)SCC#N | C[Si](C)(C)CC(=O)S(=O)CC#N + O | -1.817
- H: CC(=O)SCC#N | CC(=O)S(=O)CC#N + O | -1.776
- 2-thienyl: N#CCSC(=O)Cc1cccs1 | N#CCS(=O)C(=O)Cc1cccs1 + O | -1.766
- carboxymethyl: N#CCSC(=O)CCC(=O)O | N#CCS(=O)C(=O)CCC(=O)O + O | -1.780
- fluoromethyl: N#CCSC(=O)CCF | N#CCS(=O)C(=O)CCF + O | -1.761